## Calculated bonds broken and formed (isolated molecules, 298.15 K, bond dissociation enthalpies in kcal/mol, machine-learned potential, ±0.5 kcal/mol)

O=C(O)c1ccc([N+](=O)[O-])[nH]1 + F (hydrogen fluoride) → O=C(O)F + O=[N+]([O-])c1ccc[nH]1; broken C-C in O=C(O)c1ccc([N+](=O)[O-])[nH]1 115.0, F-H in F (hydrogen fluoride) 136.3; formed C-F in O=C(O)F 121.6, C-H in O=[N+]([O-])c1ccc[nH]1 120.3; ΔH 251.3 - 241.9 = 9.4 kcal/mol